**Reaction thermochemistry (computed, gas phase, 298.15 K, ±3 kJ/mol)**

reaction,type,reaction enthalpy (kJ/mol),Gibbs energy of reaction (kJ/mol)
Oc1cccc(OCC(F)(F)F)c1 + ClCl (chlorine) = Oc1cccc(OCC(F)(F)F)c1Cl + Cl (hydrogen chloride),chlorination of the aromatic ring,-119.3,-115.8
Oc1cccc(OCC(F)(F)F)c1 + O[N+](=O)[O-] (nitric acid) = O=[N+]([O-])c1ccc(OCC(F)(F)F)cc1O + O (water),nitration of the aromatic ring with nitric acid,-144.3,-135.1
Oc1cccc(OCC(F)(F)F)c1 + C (methane) = CCOc1cccc(O)c1 + FC(F)F (fluoroform),exchange of groups with methane,17.1,9.0
Oc1cccc(OCC(F)(F)F)c1 + ClCl (chlorine) = Oc1cccc(OC(Cl)C(F)(F)F)c1 + Cl (hydrogen chloride),chlorination of a saturated carbon,-113.7,-110.1
Oc1cccc(OCC(F)(F)F)c1 + O[N+](=O)[O-] (nitric acid) = O=[N+]([O-])c1c(O)cccc1OCC(F)(F)F + O (water),nitration of the aromatic ring with nitric acid,-107.9,-99.3
Oc1cccc(OCC(F)(F)F)c1 + ClCl (chlorine) = Oc1cc(Cl)cc(OCC(F)(F)F)c1 + Cl (hydrogen chloride),chlorination of the aromatic ring,-120.4,-117.9
Oc1cccc(OCC(F)(F)F)c1 + C (methane) = CC(F)(F)F + COc1cccc(O)c1,exchange of groups with methane,-4.0,-10.6
Oc1cccc(OCC2CC2)c1 + O[N+](=O)[O-] (nitric acid) = O=[N+]([O-])c1ccc(OCC2CC2)cc1O + O (water),nitration of the aromatic ring with nitric acid,-150.7,-141.2
Oc1cccc(OCC2CC2)c1 + ClCl (chlorine) = Oc1cccc(OCC2CC2Cl)c1 + Cl (hydrogen chloride),chlorination of a saturated carbon,-115.8,-112.4
Oc1cccc(OCC2CC2)c1 + ClCl (chlorine) = Oc1cccc(OC(Cl)C2CC2)c1 + Cl (hydrogen chloride),chlorination of a saturated carbon,-134.5,-130.2
Oc1cccc(OCC2CC2)c1 + [H][H] (hydrogen) = CCCCOc1cccc(O)c1,opening of the three-membered ring with hydrogen,-151.7,-120.0
Oc1cccc(OCC2CC2)c1 + ClCl (chlorine) = Oc1cc(OCC2CC2)ccc1Cl + Cl (hydrogen chloride),chlorination of the aromatic ring,-127.8,-124.4
Oc1cccc(OCC2CC2)c1 + C (methane) = CC1CC1 (methylcyclopropane) + COc1cccc(O)c1,exchange of groups with methane,23.6,15.1
Oc1cccc(OCC2CC2)c1 + ClCl (chlorine) = Oc1cccc(OCC2CC2)c1Cl + Cl (hydrogen chloride),chlorination of the aromatic ring,-122.7,-119.1
Oc1cccc(OCC2CC2)c1 + [H][H] (hydrogen) = CC(C)COc1cccc(O)c1,opening of the three-membered ring with hydrogen,-160.5,-127.0